**Computed electron affinities of radicals (isolated molecules, 298.15 K, machine-learned potential, ±0.6 kcal/mol)**

| radical | anion | electron affinity (kcal/mol) |
| --- | --- | --- |
| CSC(C)[N]C(=O)c1ccccc1 | CSC(C)[N-]C(=O)c1ccccc1 | 72.1 |
| CSC(CN)[N]C(=O)c1ccccc1 | CSC(CN)[N-]C(=O)c1ccccc1 | 73.9 |
| CSC(Cl)[N]C(=O)c1ccccc1 | CSC(Cl)[N-]C(=O)c1ccccc1 | 82.3 |
| CSC(F)[N]C(=O)c1ccccc1 | CSC(F)[N-]C(=O)c1ccccc1 | 80.1 |
| CS[C](NC(=O)c1ccccc1)C(=O)O | CS[C-](NC(=O)c1ccccc1)C(=O)O | 49.7 |
| CSC([N]C(=O)c1ccccc1)C(=O)O | CSC([N-]C(=O)c1ccccc1)C(=O)O | 90.3 |
| CSC(NC(=O)c1ccccc1)C([O])=O | CSC(NC(=O)c1ccccc1)C(=O)[O-] | 92.1 |
| CS[C](NC(=O)c1ccccc1)C(N)=O | CS[C-](NC(=O)c1ccccc1)C(N)=O | 49.9 |
| CSC([N]C(=O)c1ccccc1)C(N)=O | CSC([N-]C(=O)c1ccccc1)C(N)=O | 81.6 |
| CSC(NC(=O)c1ccccc1)C([NH])=O | CSC(NC(=O)c1ccccc1)C([NH-])=O | 81.7 |
| CSC([N]C(=O)c1ccccc1)C1CC1 | CSC([N-]C(=O)c1ccccc1)C1CC1 | 72.1 |
| CSC([N]C(=O)c1ccccc1)N(C)C | CSC([N-]C(=O)c1ccccc1)N(C)C | 70.4 |